# Bonds broken and formed, computed (isolated molecules, 298.15 K, bond dissociation enthalpies in kJ/mol, ±3 kJ/mol)

Sc1cccnc1Cc1ccccc1 + OO → OC(c1ccccc1)c1ncccc1S + O; broken C-H in Sc1cccnc1Cc1ccccc1 349.2, O-O in OO 209.5; formed C-O in OC(c1ccccc1)c1ncccc1S 332.7, H-O in O 496.4; ΔH 558.7 - 829.1 = -270.4 kJ/mol